Fish of single atoms of C, H and S, C5H4S5, computed

Start (Å):
S 4.25 0.06 -0.05
C 1.58 1.35 0.09
S 0.21 2.03 -0.09
H -0.95 1.37 0.09
C -2.05 0.32 -0.10
S -3.21 -0.68 -0.04
H -4.27 -1.57 -0.07
C -4.28 0.03 0.00
S -4.26 1.37 -0.10
H -3.26 0.63 -0.07
C -0.87 -1.31 -0.07
S 0.22 -2.00 0.06
H 1.64 -1.36 0.08
C 2.85 -0.70 0.04

Relaxed: C2H4S2 and 3 CS
Energy released: 29.3 eV, ±2%

Relaxed positions (Å):
S (2.94, 0.82, 2.22); C (1.15, 3.24, 0.20); S (-0.26, 3.70, -0.19); H (0.01, 0.44, 0.09); C (-0.47, -0.12, -0.70); S (-2.07, -2.03, -1.72); H (-1.79, -3.29, -1.35); C (-5.51, 1.29, -1.25); S (-5.04, 0.01, -0.56); H (-0.39, 0.24, -1.71); C (-1.14, -1.25, -0.44); S (-1.30, -2.01, 1.13); H (-0.29, -1.35, 1.71); C (1.76, -0.15, 2.33)

---

House of single atoms of Br and K, K8Br8

Start (Å):
Br (-6.90, -0.04, -0.06); K (-3.68, 0.08, -0.01); Br (-0.36, -0.04, -0.02); K (2.78, -0.09, -0.03); Br (6.09, -0.08, 0.10); K (7.01, 2.45, -0.03); Br (6.95, 5.62, -0.02); K (6.97, 8.99, -0.03); Br (4.85, 11.31, 0.06); K (2.70, 13.79, 0.13); Br (0.29, 16.01, 0.08); K (-1.99, 14.29, 0.02); Br (-4.38, 11.97, -0.10); K (-6.69, 9.67, -0.03); Br (-7.01, 6.58, -0.09); K (-6.91, 3.23, -0.11)

Relaxed: K8Br8
Energy released: 34 kcal/mol, ±2%

---

Spring of single atoms of S and Zn, Zn12S13

Start (Å):
S (3.82, -0.04, 0.01); Zn (3.06, 2.25, 0.51); S (0.93, 3.58, 1.11); Zn (-1.33, 3.59, 1.47); S (-3.18, 1.90, 1.99); Zn (-3.60, -0.37, 2.47); S (-2.80, -2.56, 3.09); Zn (-0.82, -3.71, 3.54); S (1.64, -3.31, 4.11); Zn (3.25, -1.69, 4.43); S (3.79, 0.58, 5.09); Zn (2.63, 2.57, 5.56); S (0.37, 3.70, 5.95); Zn (-1.83, 3.13, 6.53); S (-3.49, 1.44, 7.03); Zn (-3.50, -0.92, 7.53); S (-2.30, -2.86, 8.03); Zn (-0.02, -3.78, 8.65); S (2.21, -2.96, 9.07); Zn (3.37, -1.12, 9.62); S (3.54, 1.22, 10.09); Zn (2.01, 3.15, 10.65); S (-0.39, 3.81, 11.10); Zn (-2.44, 2.73, 11.57); S (-3.79, 0.79, 12.07)

Relaxed: Zn12S13
Energy released: 2476 kJ/mol, ±2%

---

Wheel of single atoms of H, O and S, H8S7O11

Start (Å):
S 4.29 0.06 0.02
O 3.93 1.49 0.08
O 3.27 2.68 -0.02
H 0.74 4.07 -0.09
H -0.68 4.03 -0.10
H -2.21 3.65 -0.00
H -3.15 2.66 -0.01
H -3.85 1.54 0.01
O -4.25 -0.06 0.02
S -3.89 -1.43 0.07
O -3.23 -2.71 0.04
H -2.18 -3.62 -0.00
O -0.73 -4.10 -0.05
S 0.71 -4.18 0.03
S 2.13 -3.71 -0.01
O 3.20 -2.63 0.05
S 3.87 -1.45 0.05
O -2.87 -0.06 0.01
S -1.42 -0.06 -0.00
O -0.03 0.04 0.02
O 1.40 0.03 0.02
S 2.85 0.04 -0.11
O -0.06 -2.79 -0.08
H -0.02 -1.43 -0.00
H 0.03 1.36 0.12
O 0.14 2.87 0.00

Relaxed: HS5O6, HSO3, H2O (water), HSO, H2 (hydrogen) and H
Energy released: 6769 kJ/mol, ±2%

Heated to 2200 K, 1.5 ps at each temperature: S3O, 3 HSO2, H2O (water), O2, H2 (hydrogen) and 2 other small pieces